## Conformers, computed (isolated molecules, atoms numbered as in the SMILES, hydrogens last, machine-learned potential, ±0.4 kJ/mol)

### CN(C)c1ccc(C2CC2)nn1

| conformer | shape | ΔE (kJ/mol) |
| --- | --- | --- |
| 1 | C1-N2-C4-C5 -20°; C6-C7-C8-C9 -145° | 0.0 |
| 2 | C1-N2-C4-C5 166°; C6-C7-C8-C9 37° | 4.5 |

### CN(C)c1ccc(CO)nn1

| conformer | shape | ΔE (kJ/mol) |
| --- | --- | --- |
| 1 | C1-N2-C4-C5 168°; C6-C7-C8-O9 179°; C7-C8-O9-H22 2°; hydrogen bond O9-H···N10 1.98 Å | 0.0 |
| 2 | C1-N2-C4-C5 166°; C6-C7-C8-O9 -7°; C7-C8-O9-H22 177° | 9.5 |
| 3 | C1-N2-C4-C5 18°; C6-C7-C8-O9 -20°; C7-C8-O9-H22 177° | 9.7 |

### CN(C)c1ccc(Cc2ccccc2)nn1

| conformer | shape | ΔE (kJ/mol) |
| --- | --- | --- |
| 1 | C1-N2-C4-C5 -19°; C6-C7-C8-C9 68°; C7-C8-C9-C10 62° | 0.0 |
| 2 | C1-N2-C4-C5 -18°; C6-C7-C8-C9 76°; C7-C8-C9-C10 -120° | 0.1 |
| 3 | C1-N2-C4-C5 167°; C6-C7-C8-C9 -56°; C7-C8-C9-C10 -61° | 0.2 |
| 4 | C1-N2-C4-C5 -20°; C6-C7-C8-C9 -65°; C7-C8-C9-C10 -60° | 0.2 |

### CN(C)c1ccc(N(C)C)nn1

| conformer | shape | ΔE (kJ/mol) |
| --- | --- | --- |
| 1 | C1-N2-C4-C5 171°; C6-C7-N8-C9 29° | 0.0 |
| 2 | C1-N2-C4-C5 -40°; C6-C7-N8-C9 180° | 0.6 |

### CN(C)c1ccc(O)nn1

| conformer | shape | ΔE (kJ/mol) |
| --- | --- | --- |
| 1 | C1-N2-C4-C5 -168°; C6-C7-O8-H19 180° | 0.0 |
| 2 | C1-N2-C4-C5 -24°; C6-C7-O8-H19 -1° | 25.5 |

### CN(C)c1ccc(S)nn1

| conformer | shape | ΔE (kJ/mol) |
| --- | --- | --- |
| 1 | C1-N2-C4-C5 -167°; C6-C7-S8-H19 179° | 0.0 |
| 2 | C1-N2-C4-C5 167°; C6-C7-S8-H19 5° | 6.3 |